**Computed conformers (gas phase, atoms numbered as in the SMILES, hydrogens last, ±0.4 kJ/mol)**

CO[C@H]1C[C@H]1[C@H]1CO1

conformer	shape	energy above the lowest (kJ/mol)
1	C1-O2-C3-C4 -155°; C4-C5-C6-C7 -167°	0.0
2	C1-O2-C3-C4 81°; C4-C5-C6-C7 -167°	0.6
3	C1-O2-C3-C4 -160°; C4-C5-C6-C7 61°	3.4
4	C1-O2-C3-C4 -155°; C4-C5-C6-C7 -57°	4.7

CO[C@H]1C[C@@H]1[C@H]1CO1

conformer	shape	energy above the lowest (kJ/mol)
1	C1-O2-C3-C4 82°; C4-C5-C6-C7 -117°	0.0
2	C1-O2-C3-C4 -153°; C4-C5-C6-C7 -118°	0.9
3	C1-O2-C3-C4 -151°; C4-C5-C6-C7 123°	2.1
4	C1-O2-C3-C4 82°; C4-C5-C6-C7 120°	5.4
5	C1-O2-C3-C4 82°; C4-C5-C6-C7 -13°	5.9

CO[C@H]1C[C@@H]1[C@@H]1CO1

conformer	shape	energy above the lowest (kJ/mol)
1	C1-O2-C3-C4 82°; C4-C5-C6-C7 46°	0.0
2	C1-O2-C3-C4 -153°; C4-C5-C6-C7 44°	0.5
3	C1-O2-C3-C4 -151°; C4-C5-C6-C7 167°	5.2
4	C1-O2-C3-C4 -152°; C4-C5-C6-C7 -61°	5.3
5	C1-O2-C3-C4 82°; C4-C5-C6-C7 168°	5.5